# Isomers (calculated, isolated molecules, 298.15 K)

## C6H7F3O3S (±1 kJ/mol)

| isomer | enthalpy above the lowest of these (kJ/mol) |
| --- | --- |
| C[S@@](=O)/C=C/C(=O)COC(F)(F)F | 0 |
| C[S@@](=O)/C=C\C(=O)COC(F)(F)F | 9 |

## C6H14N6OSi (±3 kJ/mol)

| isomer | enthalpy above the lowest of these (kJ/mol) |
| --- | --- |
| C[Si](C)(CC(N)=O)NCc1nn[nH]n1 | 0 |
| CN[C@@H](/C=N\O)[Si](C)(C)c1nn[nH]n1 | 322 |

## C3H6OS (±0.6 kJ/mol)

| isomer | enthalpy above the lowest of these (kJ/mol) |
| --- | --- |
| C/C(O)=C/S | 0 |
| C/C(O)=C\S | 18 |